# Conformers of N#Cc1cnn(Cc2ccccc2)c1 (calculated, gas phase, atoms numbered as in the SMILES, hydrogens last, from a machine-learned potential, ±0.4 kJ/mol)

conformer,shape,ΔE (kJ/mol)
1,N5-N6-C7-C8 -142°; N6-C7-C8-C9 -119°,0.00
2,N5-N6-C7-C8 -95°; N6-C7-C8-C9 -122°,0.05
3,N5-N6-C7-C8 109°; N6-C7-C8-C9 -43°,0.27